Calculated bonds broken and formed (isolated molecules, 298.15 K, bond dissociation enthalpies in kJ/mol, ±3 kJ/mol):

CC(=O)Oc1cc(S)oc1Cl + methane (C) -> methanethiol (CS) + CC(=O)Oc1ccoc1Cl: ΔH 23.0 kJ/mol
  broken: S-C in CC(=O)Oc1cc(S)oc1Cl 398.4, C-H in methane (C) 438.0
  formed: S-C in methanethiol (CS) 311.1, C-H in CC(=O)Oc1ccoc1Cl 502.3

CC(=O)Oc1coc(Cc2ccccc2)c1 + chlorine (ClCl) -> chloromethylbenzene (ClCc1ccccc1) + CC(=O)Oc1coc(Cl)c1: ΔH -60.4 kJ/mol
  broken: C-C in CC(=O)Oc1coc(Cc2ccccc2)c1 419.8, Cl-Cl in chlorine (ClCl) 242.0
  formed: C-Cl in chloromethylbenzene (ClCc1ccccc1) 299.6, C-Cl in CC(=O)Oc1coc(Cl)c1 422.6